Bond strengths (calculated, gas phase, 298.15 K, ±0.6 kcal/mol):

CC(CC(C)(C)C)OS(=O)(=O)O:

bond: radicals formed | bond dissociation enthalpy (kcal/mol)
- C-C: [CH3] + CC(C)(C)C[CH]OS(=O)(=O)O | 90.0
- C-C: C[CH]OS(=O)(=O)O + [CH2]C(C)(C)C | 89.9
- C-C: [CH2]C(C)OS(=O)(=O)O + C[C](C)C | 86.4
- C-C: C[C](C)CC(C)OS(=O)(=O)O + [CH3] | 85.5
- C-O: C[CH]CC(C)(C)C + [O]S(=O)(=O)O | 91.2
- O-S: CC([O])CC(C)(C)C + O=[S](=O)O | 85.5
- O-S: CC(CC(C)(C)C)O[S](=O)=O + [OH] | 92.3
- C-H: [CH2]C(CC(C)(C)C)OS(=O)(=O)O + [H] | 103.1
- C-H: C[C](CC(C)(C)C)OS(=O)(=O)O + [H] | 98.1
- C-H: CC([CH]C(C)(C)C)OS(=O)(=O)O + [H] | 99.0
- C-H: [CH2]C(C)(C)CC(C)OS(=O)(=O)O + [H] | 100.1
- O-H: CC(CC(C)(C)C)OS([O])(=O)=O + [H] | 108.2

C#Cc1cccc2cc(CN)[nH]c12:

- C-C: [C]#C + NCc1cc2ccc[c]c2[nH]1 | 142.4
- C-C: C#Cc1cccc2c[c][nH]c12 + [CH2]N | 104.8
- C-N: C#Cc1cccc2cc([CH2])[nH]c12 + [NH2] | 71.8
- C-H: [C]#Cc1cccc2cc(CN)[nH]c12 + [H] | 126.0
- C-H: C#Cc1[c]ccc2cc(CN)[nH]c12 + [H] | 114.2
- C-H: C#Cc1c[c]cc2cc(CN)[nH]c12 + [H] | 113.1
- C-H: C#Cc1cc[c]c2cc(CN)[nH]c12 + [H] | 113.1
- C-H: C#Cc1cccc2[c]c(CN)[nH]c12 + [H] | 119.9
- C-H: C#Cc1cccc2cc([CH]N)[nH]c12 + [H] | 81.4
- N-H: C#Cc1cccc2cc(C[NH])[nH]c12 + [H] | 100.6
- N-H: C#Cc1cccc2c1[N]C(CN)=C2 + [H] | 95.2